Proton affinities (computed, isolated molecules, 298.15 K, from a machine-learned potential, ±2 kJ/mol)

CC1(B(O)O)CC(Cl)C(C(=O)OCS(C)(=O)=O)CC1(S)S

{"ion_formed": "CC1(B(O)O)CC(Cl)C(C(=O)OCS(C)(=O)=O)CC1(S)[SH2+]", "atom": "S", "proton_affinity_kj_per_mol": 844}
{"ion_formed": "CC1(B(O)O)CC(Cl)C(C(=[OH+])OCS(C)(=O)=O)CC1(S)S", "atom": "O", "proton_affinity_kj_per_mol": 821}
{"ion_formed": "CC1(B(O)[OH2+])CC(Cl)C(C(=O)OCS(C)(=O)=O)CC1(S)S", "atom": "O", "proton_affinity_kj_per_mol": 819}
{"ion_formed": "CC1(B(O)O)CC(Cl)C(C(=O)OCS(C)(=O)=[OH+])CC1(S)S", "atom": "O", "proton_affinity_kj_per_mol": 809}
{"ion_formed": "CC1(B(O)O)CC(Cl)C(C(=O)[OH+]CS(C)(=O)=O)CC1(S)S", "atom": "O", "proton_affinity_kj_per_mol": 747}

ClC1=NNCC1

{"ion_formed": "ClC1=N[NH2+]CC1", "atom": "N", "proton_affinity_kj_per_mol": 878}
{"ion_formed": "ClC1=[NH+]NCC1", "atom": "N", "proton_affinity_kj_per_mol": 871}

NC(=O)C(C=O)CCCO

{"ion_formed": "NC(=[OH+])C(C=O)CCCO", "atom": "O", "proton_affinity_kj_per_mol": 937}
{"ion_formed": "NC(=O)C(C=O)CCC[OH2+]", "atom": "O", "proton_affinity_kj_per_mol": 908}

CS(=O)CC=O

{"ion_formed": "CS(=[OH+])CC=O", "atom": "O", "proton_affinity_kj_per_mol": 880}

NCc1ncncn1

{"ion_formed": "[NH3+]Cc1ncncn1", "atom": "N", "proton_affinity_kj_per_mol": 909}
{"ion_formed": "NCc1ncnc[nH+]1", "atom": "N", "proton_affinity_kj_per_mol": 905}
{"ion_formed": "NCc1nc[nH+]cn1", "atom": "N", "proton_affinity_kj_per_mol": 861}

CS(=O)(=O)c1ccncc1[N+](=O)[O-]

{"ion_formed": "CS(=O)(=O)c1cc[nH+]cc1[N+](=O)[O-]", "atom": "N", "proton_affinity_kj_per_mol": 850}
{"ion_formed": "CS(=O)(=[OH+])c1ccncc1[N+](=O)[O-]", "atom": "O", "proton_affinity_kj_per_mol": 788}

CC(=O)CNCCN

{"ion_formed": "CC(=O)CNCC[NH3+]", "atom": "N", "proton_affinity_kj_per_mol": 987}
{"ion_formed": "CC(=O)C[NH2+]CCN", "atom": "N", "proton_affinity_kj_per_mol": 979}

O=C(Oc1nccc(B(O)O)c1NO)c1ccnnc1F

{"ion_formed": "O=C(Oc1[nH+]ccc(B(O)O)c1NO)c1ccnnc1F", "atom": "N", "proton_affinity_kj_per_mol": 905}
{"ion_formed": "O=C(Oc1nccc(B(O)O)c1NO)c1cc[nH+]nc1F", "atom": "N", "proton_affinity_kj_per_mol": 888}
{"ion_formed": "O=C(Oc1nccc(B(O)O)c1[NH2+]O)c1ccnnc1F", "atom": "N", "proton_affinity_kj_per_mol": 884}
{"ion_formed": "O=C(Oc1nccc(B(O)O)c1NO)c1ccn[nH+]c1F", "atom": "N", "proton_affinity_kj_per_mol": 878}
{"ion_formed": "ONc1c(B(O)O)ccnc1OC(=[OH+])c1ccnnc1F", "atom": "O", "proton_affinity_kj_per_mol": 794}
{"ion_formed": "O=C([OH+]c1nccc(B(O)O)c1NO)c1ccnnc1F", "atom": "O", "proton_affinity_kj_per_mol": 760}

CC(=O)Cc1ccc(CO)s1

{"ion_formed": "CC(=[OH+])Cc1ccc(CO)s1", "atom": "O", "proton_affinity_kj_per_mol": 857}

C=CCCC(CC=O)C(C)(C)C

{"ion_formed": "C=CCCC(CC=[OH+])C(C)(C)C", "atom": "O", "proton_affinity_kj_per_mol": 847}